Deprotonation enthalpies, calculated (isolated molecules, 298.15 K, ±0.5 kcal/mol)

N#CCNC(=O)CC=O:

ion formed: atom, deprotonation enthalpy (kcal/mol)
N#CCNC(=O)[CH-]C=O: C, 328.0
N#CC[N-]C(=O)CC=O: N, 336.4
N#C[CH-]NC(=O)CC=O: C, 353.7

N#CCNC(=O)CCO:

N#CC[N-]C(=O)CCO: N, 335.2
N#C[CH-]NC(=O)CCO: C, 353.8
N#CCNC(=O)[CH-]CO: C, 357.7